# Calculated electron affinities of radicals (isolated molecules, 298.15 K, machine-learned potential, ±0.5 kcal/mol)

radical: anion | electron affinity (kcal/mol)
CC(C)(S)[CH]S(C)(=O)=O: CC(C)(S)[CH-]S(C)(=O)=O | 53.1
[CH2]S(=O)(=O)CC(C)(C)S: [CH2-]S(=O)(=O)CC(C)(C)S | 58.2
CC(C)([S])CS(C)(=O)=O: CC(C)([S-])CS(C)(=O)=O | 64.3